# Bonds broken and formed, computed (isolated molecules, 298.15 K, bond dissociation enthalpies in kcal/mol, machine-learned potential, ±0.5 kcal/mol)

CN(C)CCCCCO + bromine (BrBr) → CN(C)CC(Br)CCCO + hydrogen bromide (Br)
Broken: C-H in CN(C)CCCCCO 97.7, Br-Br in bromine (BrBr) 46.0
Formed: C-Br in CN(C)CC(Br)CCCO 69.4, H-Br in hydrogen bromide (Br) 87.2
ΔH = 143.7 - 156.6 = -12.9 kcal/mol

C=CCNC(=O)NCC + hydrogen sulfide (S) → CCNC(=O)NS + propene (C=CC)
Broken: N-C in C=CCNC(=O)NCC 75.2, S-H in hydrogen sulfide (S) 90.9
Formed: N-S in CCNC(=O)NS 70.4, C-H in propene (C=CC) 87.4
ΔH = 166.1 - 157.8 = 8.3 kcal/mol